Electron affinities of radicals (calculated, isolated molecules, 298.15 K, ±0.5 kcal/mol):

radical: anion | electron affinity (kcal/mol)
Fc1cnccc1[S]: Fc1cnccc1[S-] | 69.6